Bond dissociation enthalpy by substituent, calculated (gas phase, 298.15 K, machine-learned potential, ±0.5 kcal/mol):

| substituent | molecule | product | bond dissociation enthalpy (kcal/mol) |
| --- | --- | --- | --- |
| tert-butyl | C=C(C)NC(C(=O)O)C(C)(C)C | C=C(C)NC([C]=O)C(C)(C)C + [OH] | 108.6 |
| allyl | C=CCC(NC(=C)C)C(=O)O | C=CCC([C]=O)NC(=C)C + [OH] | 108.6 |
| H | C=C(C)NCC(=O)O | C=C(C)NC[C]=O + [OH] | 109.9 |
| 2-oxopropyl | C=C(C)NC(CC(C)=O)C(=O)O | C=C(C)NC([C]=O)CC(C)=O + [OH] | 110.5 |
| chloro | C=C(C)NC(Cl)C(=O)O | C=C(C)NC(Cl)[C]=O + [OH] | 110.7 |
| acetyl | C=C(C)NC(C(C)=O)C(=O)O | C=C(C)NC([C]=O)C(C)=O + [OH] | 110.8 |

| substituent | molecule | product | bond dissociation enthalpy (kcal/mol) |
| --- | --- | --- | --- |
| H | CSC[N+](=O)[O-] | CS[CH][N+](=O)[O-] + [H] | 88.7 |
| amino | NCSC[N+](=O)[O-] | NCS[CH][N+](=O)[O-] + [H] | 89.0 |
| hydroxy | O=[N+]([O-])CSCO | O=[N+]([O-])[CH]SCO + [H] | 89.3 |
| isopropyl | CC(C)CSC[N+](=O)[O-] | CC(C)CS[CH][N+](=O)[O-] + [H] | 89.4 |
| ethyl | CCCSC[N+](=O)[O-] | CCCS[CH][N+](=O)[O-] + [H] | 89.4 |
| methyl | CCSC[N+](=O)[O-] | CCS[CH][N+](=O)[O-] + [H] | 89.6 |
| tert-butyl | CC(C)(C)CSC[N+](=O)[O-] | CC(C)(C)CS[CH][N+](=O)[O-] + [H] | 89.6 |
| benzyl | O=[N+]([O-])CSCCc1ccccc1 | O=[N+]([O-])[CH]SCCc1ccccc1 + [H] | 90.3 |
| cyclopropyl | O=[N+]([O-])CSCC1CC1 | O=[N+]([O-])[CH]SCC1CC1 + [H] | 90.3 |
| methylsulfinyl | CS(=O)CSC[N+](=O)[O-] | CS(=O)CS[CH][N+](=O)[O-] + [H] | 91.1 |
| mercapto | O=[N+]([O-])CSCS | O=[N+]([O-])[CH]SCS + [H] | 91.2 |
| formyl | O=CCSC[N+](=O)[O-] | O=CCS[CH][N+](=O)[O-] + [H] | 91.2 |
| vinyl | C=CCSC[N+](=O)[O-] | C=CCS[CH][N+](=O)[O-] + [H] | 91.3 |
| methylthio | CSCSC[N+](=O)[O-] | CSCS[CH][N+](=O)[O-] + [H] | 91.9 |
| trifluoromethyl | O=[N+]([O-])CSCC(F)(F)F | O=[N+]([O-])[CH]SCC(F)(F)F + [H] | 92.5 |
| phenoxy | O=[N+]([O-])CSCOc1ccccc1 | O=[N+]([O-])[CH]SCOc1ccccc1 + [H] | 92.6 |
| bromo | O=[N+]([O-])CSCBr | O=[N+]([O-])[CH]SCBr + [H] | 92.8 |
| chloro | O=[N+]([O-])CSCCl | O=[N+]([O-])[CH]SCCl + [H] | 92.9 |
| acetoxy | CC(=O)OCSC[N+](=O)[O-] | CC(=O)OCS[CH][N+](=O)[O-] + [H] | 93.4 |
| fluoro | O=[N+]([O-])CSCF | O=[N+]([O-])[CH]SCF + [H] | 93.5 |

| substituent | molecule | product | bond dissociation enthalpy (kcal/mol) |
| --- | --- | --- | --- |
| amino | Nc1cccc(S(=O)(=O)NCc2ccccc2)c1 | Nc1cccc(S(=O)(=O)[N]Cc2ccccc2)c1 + [H] | 102.6 |
| H | O=S(=O)(NCc1ccccc1)c1ccccc1 | O=S(=O)([N]Cc1ccccc1)c1ccccc1 + [H] | 102.7 |
| hydroxy | O=S(=O)(NCc1ccccc1)c1cccc(O)c1 | O=S(=O)([N]Cc1ccccc1)c1cccc(O)c1 + [H] | 102.7 |
| mercapto | O=S(=O)(NCc1ccccc1)c1cccc(S)c1 | O=S(=O)([N]Cc1ccccc1)c1cccc(S)c1 + [H] | 102.8 |
| methyl | Cc1cccc(S(=O)(=O)NCc2ccccc2)c1 | Cc1cccc(S(=O)(=O)[N]Cc2ccccc2)c1 + [H] | 102.9 |
| fluoro | O=S(=O)(NCc1ccccc1)c1cccc(F)c1 | O=S(=O)([N]Cc1ccccc1)c1cccc(F)c1 + [H] | 103.1 |
| chloro | O=S(=O)(NCc1ccccc1)c1cccc(Cl)c1 | O=S(=O)([N]Cc1ccccc1)c1cccc(Cl)c1 + [H] | 103.3 |
| bromo | O=S(=O)(NCc1ccccc1)c1cccc(Br)c1 | O=S(=O)([N]Cc1ccccc1)c1cccc(Br)c1 + [H] | 103.4 |